Vibrations, calculated (gas phase, harmonic)

**COCC1=C[C@H](C(F)(F)F)C1, C7H9F3O**

Frequencies (harmonic, cm-1): 42, 52, 78, 126, 156, 194, 234, 286, 339, 357, 402, 434, 515, 550, 590, 651, 727, 782, 861, 929, 945, 957, 1003, 1005, 1036, 1114, 1141, 1161, 1186, 1190, 1212, 1218, 1229, 1238, 1288, 1305, 1342, 1386, 1405, 1478, 1483, 1492, 1501, 1518, 1686, 2999, 3003, 3064, 3073, 3086, 3096, 3129, 3147, 3211
Zero-point energy: 4.193 eV
Entropy at 298.15 K (vibrations below 60 cm^-1 counted as 60): 433.7 J/(mol K)
Rotational constants (GHz): 2.251, 0.602, 0.569

**CSCC(C)(C)C(=O)O, C6H12O2S**

Frequencies (harmonic, cm-1): 45, 70, 108, 170, 208, 215, 228, 242, 267, 300, 344, 363, 424, 507, 558, 602, 709, 736, 780, 790, 843, 917, 961, 975, 984, 1011, 1037, 1131, 1181, 1194, 1249, 1293, 1312, 1362, 1377, 1407, 1424, 1454, 1474, 1491, 1492, 1501, 1507, 1519, 1810, 3039, 3045, 3047, 3050, 3105, 3115, 3124, 3134, 3141, 3146, 3149, 3770
Zero-point energy: 4.800 eV
Entropy at 298.15 K (vibrations below 60 cm^-1 counted as 60): 429.1 J/(mol K)
Rotational constants (GHz): 1.745, 1.145, 0.949

**C=C(C)CCOO, C5H10O2**

Frequencies (harmonic, cm-1): 77, 88, 176, 187, 228, 359, 379, 396, 427, 472, 616, 727, 780, 839, 898, 918, 947, 1001, 1016, 1067, 1081, 1118, 1237, 1276, 1317, 1365, 1386, 1401, 1416, 1450, 1480, 1488, 1496, 1508, 1702, 3032, 3033, 3047, 3093, 3097, 3112, 3131, 3137, 3226, 3728
Zero-point energy: 3.965 eV
Entropy at 298.15 K (vibrations below 60 cm^-1 counted as 60): 370.3 J/(mol K)
Rotational constants (GHz): 3.758, 1.947, 1.687

**C[S@](=O)CC(=S)CCO, C5H10O2S2**

Frequencies (harmonic, cm-1): 78, 102, 140, 154, 178, 220, 239, 255, 312, 358, 386, 402, 517, 539, 658, 672, 704, 727, 862, 874, 963, 975, 989, 1036, 1076, 1106, 1131, 1162, 1205, 1238, 1264, 1324, 1344, 1384, 1402, 1444, 1450, 1463, 1479, 1484, 1520, 3019, 3043, 3044, 3052, 3094, 3110, 3128, 3153, 3158, 3641
Zero-point energy: 4.107 eV
Entropy at 298.15 K (vibrations below 60 cm^-1 counted as 60): 418.2 J/(mol K)
Rotational constants (GHz): 1.469, 1.027, 0.803

**CC(=O)Nc1ccccc1C(=O)Oc1nccc2[nH]nnc12, C14H11N5O3**

Frequencies (harmonic, cm-1): 13, 27, 28, 42, 52, 82, 84, 132, 146, 184, 196, 226, 263, 272, 306, 317, 354, 405, 434, 467, 496, 506, 533, 550, 558, 564, 604, 630, 642, 668, 691, 701, 708, 750, 760, 770, 793, 810, 816, 857, 883, 886, 904, 975, 978, 985, 1004, 1015, 1024, 1028, 1059, 1061, 1074, 1094, 1135, 1160, 1181, 1217, 1253, 1262, 1276, 1288, 1311, 1333, 1345, 1352, 1396, 1408, 1414, 1473, 1479, 1487, 1498, 1503, 1518, 1576, 1633, 1641, 1656, 1670, 1755, 1767, 3057, 3136, 3159, 3191, 3198, 3210, 3225, 3232, 3260, 3527, 3677
Zero-point energy: 6.650 eV
Entropy at 298.15 K (vibrations below 60 cm^-1 counted as 60): 579.6 J/(mol K)
Rotational constants (GHz): 0.518, 0.160, 0.141

**N[C@]12CS[C@H]1CCC[C@]2(B(O)O)C(F)F, C8H14BF2NO2S**

Frequencies (harmonic, cm-1): 64, 73, 91, 114, 137, 168, 212, 241, 254, 289, 299, 343, 351, 363, 395, 422, 441, 457, 508, 520, 551, 584, 608, 634, 675, 708, 733, 798, 824, 861, 894, 898, 911, 948, 963, 996, 1017, 1031, 1037, 1064, 1075, 1088, 1103, 1134, 1147, 1158, 1171, 1193, 1217, 1220, 1251, 1266, 1323, 1328, 1350, 1371, 1381, 1393, 1397, 1416, 1423, 1454, 1487, 1489, 1513, 1522, 1668, 3042, 3048, 3065, 3071, 3080, 3089, 3094, 3107, 3120, 3133, 3468, 3538, 3544, 3845
Zero-point energy: 6.401 eV
Entropy at 298.15 K (vibrations below 60 cm^-1 counted as 60): 487.9 J/(mol K)
Rotational constants (GHz): 0.758, 0.498, 0.430